Tautomeric equilibria (computed, isolated molecules, 298.15 K, machine-learned potential, ±0.009 eV)

| tautomer A | tautomer B | ΔH (A to B) (eV) | ΔG (A to B) (eV) | B at equilibrium (%) |
| --- | --- | --- | --- | --- |
| OC=NO | O=NCO | 0.932 | 0.924 | <1 |
| OC=NO | O=CNO | -0.043 | -0.044 | 85 |